## Bond dissociation enthalpies (computed, gas phase, 298.15 K, some bonds left out, from a machine-learned potential, ±3 kJ/mol)

### CN(c1cnnc(C(=O)O)c1)c1nccc2c1CC2

bond: radicals formed; bond dissociation enthalpy (kJ/mol)
C-N: [CH3] (methyl radical) + O=C(O)c1cc([N]c2nccc3c2CC3)cnn1; 309
C-H: CN(c1cnnc(C(=O)O)c1)c1nccc2c1[CH]C2 + [H] (hydrogen atom); 388
C-N: C[N]c1cnnc(C(=O)O)c1 + [c]1nccc2c1CC2; 390
C-H: [CH2]N(c1cnnc(C(=O)O)c1)c1nccc2c1CC2 + [H] (hydrogen atom); 391
C-N: C[N]c1nccc2c1CC2 + O=C(O)c1c[c]cnn1; 392
C-H: CN(c1cnnc(C(=O)O)c1)c1nccc2c1C[CH]2 + [H] (hydrogen atom); 395
C-C: CN(c1c[c]nnc1)c1nccc2c1CC2 + O=[C]O; 437
C-H: CN(c1cnnc(C(=O)O)c1)c1n[c]cc2c1CC2 + [H] (hydrogen atom); 448
C-H: CN(c1[c]nnc(C(=O)O)c1)c1nccc2c1CC2 + [H] (hydrogen atom); 449
C-H: CN(c1[c]c(C(=O)O)nnc1)c1nccc2c1CC2 + [H] (hydrogen atom); 472
C-O: CN(c1cnnc([C]=O)c1)c1nccc2c1CC2 + [OH] (hydroxyl radical); 477
O-H: CN(c1cnnc(C([O])=O)c1)c1nccc2c1CC2 + [H] (hydrogen atom); 478
C-H: CN(c1cnnc(C(=O)O)c1)c1nc[c]c2c1CC2 + [H] (hydrogen atom); 479

### CN(c1cocn1)C1CNCC2OCCC21

C-N: C[N]c1cocn1 + [CH]1CNCC2OCCC12; 285
C-N: [CH3] (methyl radical) + c1nc([N]C2CNCC3OCCC23)co1; 287
C-H: CN(c1cocn1)C1CN[CH]C2OCCC21 + [H] (hydrogen atom); 380
C-H: CN(c1cocn1)C1[CH]NCC2OCCC21 + [H] (hydrogen atom); 384
C-H: CN([C]1CNCC2OCCC12)c1cocn1 + [H] (hydrogen atom); 389
C-H: [CH2]N(c1cocn1)C1CNCC2OCCC21 + [H] (hydrogen atom); 389
C-H: CN(c1cocn1)C1CNC[C]2OCCC21 + [H] (hydrogen atom); 390
C-H: CN(c1cocn1)C1CNCC2O[CH]CC21 + [H] (hydrogen atom); 392
C-H: CN(c1cocn1)C1CNCC2OCC[C]21 + [H] (hydrogen atom); 405
N-H: CN(c1cocn1)C1C[N]CC2OCCC21 + [H] (hydrogen atom); 407
C-H: CN(c1cocn1)C1CNCC2OC[CH]C21 + [H] (hydrogen atom); 422
C-N: C[N]C1CNCC2OCCC12 + [c]1cocn1; 423
C-H: CN(c1[c]ocn1)C1CNCC2OCCC21 + [H] (hydrogen atom); 481
C-H: CN(c1co[c]n1)C1CNCC2OCCC21 + [H] (hydrogen atom); 501

### CN(c1csnn1)C1CCC2CCCCC21

C-N: [CH3] (methyl radical) + c1snnc1[N]C1CCC2CCCCC21; 294
C-N: C[N]c1csnn1 + [CH]1CCC2CCCCC12; 299
C-H: [CH2]N(c1csnn1)C1CCC2CCCCC21 + [H] (hydrogen atom); 387
C-H: CN([C]1CCC2CCCCC12)c1csnn1 + [H] (hydrogen atom); 390
C-H: CN(c1csnn1)C1CCC2CCCC[C]21 + [H] (hydrogen atom); 395
C-H: CN(c1csnn1)C1CC[C]2CCCCC21 + [H] (hydrogen atom); 398
C-H: CN(c1csnn1)C1[CH]CC2CCCCC21 + [H] (hydrogen atom); 402
C-H: CN(c1csnn1)C1C[CH]C2CCCCC21 + [H] (hydrogen atom); 409
C-H: CN(c1csnn1)C1CCC2CC[CH]CC21 + [H] (hydrogen atom); 414
C-H: CN(c1csnn1)C1CCC2C[CH]CCC21 + [H] (hydrogen atom); 414
C-H: CN(c1csnn1)C1CCC2[CH]CCCC21 + [H] (hydrogen atom); 417
C-H: CN(c1csnn1)C1CCC2CCC[CH]C21 + [H] (hydrogen atom); 418
C-N: C[N]C1CCC2CCCCC21 + [c]1csnn1; 422
C-H: CN(c1[c]snn1)C1CCC2CCCCC21 + [H] (hydrogen atom); 455

### CN(c1nc2c(s1)C(Br)CN2)c1ccncc1C(N)=O

C-Br: CN(c1nc2c(s1)[CH]CN2)c1ccncc1C(N)=O + [Br] (bromine atom); 231
C-N: [CH3] (methyl radical) + NC(=O)c1cnccc1[N]c1nc2c(s1)C(Br)CN2; 259
C-N: C[N]c1nc2c(s1)C(Br)CN2 + NC(=O)c1[c]ccnc1; 320
N-H: CN(c1nc2c(s1)C(Br)C[N]2)c1ccncc1C(N)=O + [H] (hydrogen atom); 337
C-H: CN(c1nc2c(s1)[C](Br)CN2)c1ccncc1C(N)=O + [H] (hydrogen atom); 361
C-N: C[N]c1ccncc1C(N)=O + BrC1CNc2n[c]sc21; 383
C-H: [CH2]N(c1nc2c(s1)C(Br)CN2)c1ccncc1C(N)=O + [H] (hydrogen atom); 392
C-N: CN(c1nc2c(s1)C(Br)CN2)c1ccncc1[C]=O + [NH2] (amino radical); 415
C-C: CN(c1[c]cncc1)c1nc2c(s1)C(Br)CN2 + N[C]=O; 416
C-H: CN(c1nc2c(s1)C(Br)CN2)c1ccn[c]c1C(N)=O + [H] (hydrogen atom); 449
C-H: CN(c1nc2c(s1)C(Br)CN2)c1c[c]ncc1C(N)=O + [H] (hydrogen atom); 450
N-H: CN(c1nc2c(s1)C(Br)CN2)c1ccncc1C([NH])=O + [H] (hydrogen atom); 470
C-H: CN(c1nc2c(s1)C(Br)CN2)c1[c]cncc1C(N)=O + [H] (hydrogen atom); 479

### CN(c1nccc(CN)n1)c1nnc[nH]1

C-N: [CH2]c1ccnc(N(C)c2nnc[nH]2)n1 + [NH2] (amino radical); 320
C-N: [CH3] (methyl radical) + NCc1ccnc([N]c2nnc[nH]2)n1; 323
C-H: CN(c1nccc([CH]N)n1)c1nnc[nH]1 + [H] (hydrogen atom); 332
C-C: CN(c1n[c]ccn1)c1nnc[nH]1 + [CH2]N; 388
C-N: C[N]c1nnc[nH]1 + NCc1ccn[c]n1; 400
N-H: CN(C1=NN=C[N]1)c1nccc(CN)n1 + [H] (hydrogen atom); 400
C-H: [CH2]N(c1nccc(CN)n1)c1nnc[nH]1 + [H] (hydrogen atom); 401
N-H: CN(c1nccc(C[NH])n1)c1nnc[nH]1 + [H] (hydrogen atom); 417
C-H: CN(c1n[c]cc(CN)n1)c1nnc[nH]1 + [H] (hydrogen atom); 448
C-N: C[N]c1nccc(CN)n1 + [c]1nnc[nH]1; 465
C-H: CN(c1nc[c]c(CN)n1)c1nnc[nH]1 + [H] (hydrogen atom); 487
C-H: CN(c1nccc(CN)n1)c1nn[c][nH]1 + [H] (hydrogen atom); 495